Bond dissociation enthalpy by substituent, computed (isolated molecules, 298.15 K, from a machine-learned potential, ±2 kJ/mol):

substituent	molecule	product	bond dissociation enthalpy (kJ/mol)
isopropyl	CC(C)N1CCN(c2ccccc2)CC1	CC(C)N1C[CH]N(c2ccccc2)CC1 + [H]	357
amino	NN1CCN(c2ccccc2)CC1	NN1C[CH]N(c2ccccc2)CC1 + [H]	374
carboxy	O=C(O)N1CCN(c2ccccc2)CC1	O=C(O)N1C[CH]N(c2ccccc2)CC1 + [H]	374
phenyl	c1ccc(N2CCN(c3ccccc3)CC2)cc1	[CH]1CN(c2ccccc2)CCN1c1ccccc1 + [H]	374
vinyl	C=CN1CCN(c2ccccc2)CC1	C=CN1C[CH]N(c2ccccc2)CC1 + [H]	375
bromo	BrN1CCN(c2ccccc2)CC1	BrN1C[CH]N(c2ccccc2)CC1 + [H]	381
chloro	ClN1CCN(c2ccccc2)CC1	ClN1C[CH]N(c2ccccc2)CC1 + [H]	381
H	c1ccc(N2CCNCC2)cc1	[CH]1CNCCN1c1ccccc1 + [H]	381
fluoro	FN1CCN(c2ccccc2)CC1	FN1C[CH]N(c2ccccc2)CC1 + [H]	382
carbamoyl	NC(=O)N1CCN(c2ccccc2)CC1	NC(=O)N1C[CH]N(c2ccccc2)CC1 + [H]	382
methoxy	CON1CCN(c2ccccc2)CC1	CON1C[CH]N(c2ccccc2)CC1 + [H]	382
acetoxy	CC(=O)ON1CCN(c2ccccc2)CC1	CC(=O)ON1C[CH]N(c2ccccc2)CC1 + [H]	382
acetyl	CC(=O)N1CCN(c2ccccc2)CC1	CC(=O)N1C[CH]N(c2ccccc2)CC1 + [H]	382
acetamido	CC(=O)NN1CCN(c2ccccc2)CC1	CC(=O)NN1C[CH]N(c2ccccc2)CC1 + [H]	382
mercapto	SN1CCN(c2ccccc2)CC1	SN1C[CH]N(c2ccccc2)CC1 + [H]	382
hydroxy	ON1CCN(c2ccccc2)CC1	ON1C[CH]N(c2ccccc2)CC1 + [H]	383
methyl	CN1CCN(c2ccccc2)CC1	CN1C[CH]N(c2ccccc2)CC1 + [H]	383
hydroxymethyl	OCN1CCN(c2ccccc2)CC1	OCN1C[CH]N(c2ccccc2)CC1 + [H]	383
formyl	O=CN1CCN(c2ccccc2)CC1	O=CN1C[CH]N(c2ccccc2)CC1 + [H]	383
dimethylamino	CN(C)N1CCN(c2ccccc2)CC1	CN(C)N1C[CH]N(c2ccccc2)CC1 + [H]	384
methylthio	CSN1CCN(c2ccccc2)CC1	CSN1C[CH]N(c2ccccc2)CC1 + [H]	384
cyano	N#CN1CCN(c2ccccc2)CC1	N#CN1C[CH]N(c2ccccc2)CC1 + [H]	384
methoxycarbonyl	COC(=O)N1CCN(c2ccccc2)CC1	COC(=O)N1C[CH]N(c2ccccc2)CC1 + [H]	385
nitro	O=[N+]([O-])N1CCN(c2ccccc2)CC1	O=[N+]([O-])N1C[CH]N(c2ccccc2)CC1 + [H]	385
cyclopropyl	c1ccc(N2CCN(C3CC3)CC2)cc1	[CH]1CN(C2CC2)CCN1c1ccccc1 + [H]	388
tert-butyl	CC(C)(C)N1CCN(c2ccccc2)CC1	CC(C)(C)N1C[CH]N(c2ccccc2)CC1 + [H]	388
trifluoromethyl	FC(F)(F)N1CCN(c2ccccc2)CC1	FC(F)(F)N1C[CH]N(c2ccccc2)CC1 + [H]	390
aminomethyl	NCN1CCN(c2ccccc2)CC1	NCN1C[CH]N(c2ccccc2)CC1 + [H]	391
methylsulfonyl	CS(=O)(=O)N1CCN(c2ccccc2)CC1	CS(=O)(=O)N1C[CH]N(c2ccccc2)CC1 + [H]	394
ethynyl	C#CN1CCN(c2ccccc2)CC1	C#CN1C[CH]N(c2ccccc2)CC1 + [H]	394
ethyl	CCN1CCN(c2ccccc2)CC1	CCN1C[CH]N(c2ccccc2)CC1 + [H]	395